## Electron affinities of radicals (calculated, isolated molecules, 298.15 K, machine-learned potential, ±2 kJ/mol)

radical: anion | electron affinity (kJ/mol)
CC(C)COC(=O)[CH]C#N: CC(C)COC(=O)[CH-]C#N | 271.1
CN(C)CN=Cc1ccc([NH])cc1: CN(C)CN=Cc1ccc([NH-])cc1 | 209.0